## Reaction enthalpies from bond strengths, computed (gas phase, 298.15 K, bond dissociation enthalpies in kJ/mol, machine-learned potential, ±2 kJ/mol)

O=[N+]([O-])c1cccc(CCO)c1 + bromine (BrBr) → OCCBr + O=[N+]([O-])c1cccc(Br)c1; broken C-C in O=[N+]([O-])c1cccc(CCO)c1 438.0, Br-Br in bromine (BrBr) 192.5; formed C-Br in OCCBr 302.7, C-Br in O=[N+]([O-])c1cccc(Br)c1 340.5; ΔH 630.5 - 643.2 = -12.7 kJ/mol